## Heats of reaction, computed (gas phase, 298.15 K, machine-learned potential, ±0.03 eV)

reaction                                                         reaction enthalpy (eV)  ΔG (eV)
CS(=O)CC(=S)S(C)(=O)=O + ClCl = CS(=O)C(Cl)C(=S)S(C)(=O)=O + Cl  -1.050                  -1.013
CS(=O)CC(=S)S(C)(=O)=O + C = CC(=S)S(C)(=O)=O + CS(C)=O          0.012                   -0.105